Geometry and vibrations (calculated, gas phase, Å, at the energy minimum)

N#Cc1ccc(CC(=O)[C@@H](O)Cl)cc1, C10H8ClNO2:

22
C10H8ClNO2
H -0.14 1.85 1.19
H -1.36 2.91 -0.69
C 0.15 0.38 -2.37
O 1.29 -2.65 1.74
C -0.06 1.44 0.19
H 2.47 -0.66 0.82
C -1.35 2.11 -3.23
C 0.74 -1.59 1.59
H 0.23 -0.03 -3.37
N -1.91 2.60 -4.11
C -0.64 1.50 -2.14
C 0.74 0.32 -0.03
H 1.46 -1.08 -1.49
C 1.46 -0.35 1.11
O -1.29 -2.73 2.12
C -0.75 -1.50 1.92
H 1.54 0.33 1.96
Cl -0.80 -0.45 3.42
C 0.84 -0.21 -1.32
H -1.32 -0.94 1.19
H -0.55 -3.32 2.35
C -0.75 2.04 -0.86

Harmonic vibrations (cm^-1): 16, 32, 47, 88, 114, 140, 185, 244, 300, 331, 353, 395, 408, 435, 483, 516, 546, 548, 561, 642, 655, 710, 731, 774, 830, 855, 859, 882, 945, 980, 994, 1042, 1116, 1139, 1158, 1201, 1208, 1219, 1231, 1283, 1316, 1316, 1336, 1351, 1445, 1469, 1470, 1548, 1613, 1661, 1774, 2283, 3071, 3131, 3146, 3184, 3188, 3212, 3213, 3692
Zero-point energy: 100.9 kcal/mol
Entropy at 298.15 K (vibrations below 60 cm^-1 counted as 60): 477.4 J/(mol K)
Rotational constants (GHz): 1.242, 0.302, 0.282

N#Cc1ccc(CC(=O)[C@@H](O)c2cccs2)cc1, C14H11NO2S:

29
C14H11NO2S
C -0.51 2.89 -1.65
C 0.34 0.66 -1.23
S -0.15 -3.62 1.13
C -0.53 -1.95 1.19
H -1.23 1.13 -2.62
H 1.91 0.52 0.22
H -3.04 -2.21 -0.53
O -1.79 -1.88 -2.02
C -0.53 1.53 -1.90
H 1.97 2.96 0.67
H 1.05 -1.33 -0.92
C 1.08 -3.45 2.31
C 0.40 3.41 -0.71
C 0.26 -1.30 2.11
C 1.27 2.55 -0.04
O -2.79 -1.99 0.38
C -1.07 -1.40 -1.18
N 0.45 5.95 -0.23
H 1.63 -4.32 2.65
H -1.63 -0.29 0.54
C 0.42 4.81 -0.45
C -1.54 -1.35 0.28
H -1.18 3.56 -2.16
C 1.24 1.19 -0.30
C 1.18 -2.17 2.75
C 0.29 -0.82 -1.52
H 0.17 -0.24 2.31
H 0.47 -1.01 -2.57
H 1.88 -1.85 3.52

Harmonic vibrations (cm^-1): 13, 30, 40, 57, 69, 76, 114, 147, 165, 227, 265, 324, 332, 363, 397, 409, 429, 446, 481, 518, 546, 548, 558, 612, 631, 654, 665, 709, 718, 724, 756, 785, 825, 842, 858, 860, 875, 892, 918, 948, 979, 994, 1042, 1060, 1099, 1105, 1128, 1154, 1194, 1200, 1216, 1222, 1228, 1249, 1288, 1306, 1325, 1336, 1353, 1398, 1428, 1445, 1472, 1480, 1547, 1579, 1612, 1659, 1764, 2282, 2996, 3063, 3123, 3179, 3188, 3206, 3209, 3210, 3225, 3254, 3699
Zero-point energy: 136.3 kcal/mol
Entropy at 298.15 K (vibrations below 60 cm^-1 counted as 60): 541.9 J/(mol K)
Rotational constants (GHz): 0.723, 0.214, 0.184

NC(=O)[C@@H](O)C(=O)C[C@@H]1CO1, C6H9NO4:

20
C6H9NO4
H -1.86 0.25 -1.53
H -2.63 -2.04 -1.70
C 1.78 0.71 0.41
H 3.47 1.80 0.56
O 0.30 1.39 2.22
H -1.46 -3.42 -1.42
C -1.72 -2.39 -1.22
H 0.33 -0.49 1.39
O -1.45 1.78 0.38
C -0.68 -1.43 -0.87
O 2.08 0.00 -0.53
C 0.42 0.56 1.11
H 0.34 -1.78 -0.80
H -0.12 0.37 -1.85
N 2.55 1.67 0.93
H 2.24 2.16 1.75
C -0.87 0.04 -1.13
O -1.55 -1.97 0.13
H -0.47 1.95 2.04
C -0.71 0.87 0.11

Harmonic vibrations (cm^-1): 42, 62, 73, 92, 145, 184, 299, 314, 359, 366, 386, 450, 500, 537, 551, 566, 643, 684, 710, 787, 858, 881, 925, 957, 969, 1082, 1102, 1109, 1154, 1166, 1192, 1205, 1226, 1280, 1290, 1320, 1339, 1394, 1428, 1439, 1456, 1533, 1598, 1760, 1766, 3050, 3062, 3115, 3126, 3176, 3212, 3598, 3658, 3742
Zero-point energy: 98.5 kcal/mol
Entropy at 298.15 K (vibrations below 60 cm^-1 counted as 60): 437.3 J/(mol K)
Rotational constants (GHz): 1.796, 0.772, 0.647

NC(=O)CC(=O)[C@@H](O)CO, C5H9NO4:

19
C5H9NO4
O 2.28 0.20 -0.65
H -1.86 -0.31 1.07
O -1.02 2.10 -0.69
C 1.79 1.40 -0.09
H 1.42 -0.55 1.04
C 0.56 1.13 0.78
C -1.61 -0.09 0.03
O 0.72 -0.06 1.51
H 0.45 1.96 1.49
H -1.99 -2.60 0.53
H 2.59 1.79 0.53
H -0.90 -3.30 -0.62
H 1.59 -0.18 -1.21
O -0.05 -1.13 -1.46
H 1.53 2.14 -0.85
N -1.35 -2.49 -0.23
H -2.52 0.13 -0.53
C -0.92 -1.27 -0.61
C -0.72 1.13 -0.04

Harmonic vibrations (cm^-1): 44, 66, 95, 140, 194, 246, 267, 271, 327, 371, 459, 491, 519, 527, 562, 616, 662, 694, 719, 826, 890, 922, 958, 1016, 1094, 1107, 1145, 1163, 1231, 1244, 1255, 1302, 1359, 1385, 1419, 1427, 1447, 1459, 1514, 1634, 1743, 1781, 3046, 3062, 3068, 3124, 3131, 3608, 3686, 3713, 3749
Zero-point energy: 95.5 kcal/mol
Entropy at 298.15 K (vibrations below 60 cm^-1 counted as 60): 421.3 J/(mol K)
Rotational constants (GHz): 1.783, 1.122, 0.938

NC(=O)CC(=O)[C@@H](O)c1cccs1, C8H9NO3S:

22
C8H9NO3S
C -2.77 1.61 1.11
H 1.06 0.48 1.05
H 3.94 -2.40 0.48
H -0.84 2.59 0.64
C 0.77 -0.55 -0.81
H 0.47 -1.17 1.16
S -2.58 -0.31 -0.57
H 0.56 1.52 -1.21
C -1.29 0.81 -0.49
H 2.50 -2.42 -0.49
H -4.41 0.15 0.96
O 3.24 -0.42 1.81
C -0.06 0.62 -1.33
C -1.52 1.78 0.44
H -3.15 2.27 1.87
C 2.58 -1.00 0.97
C -3.44 0.51 0.66
C 1.17 -0.52 0.64
O 1.06 -1.45 -1.58
O -0.38 0.42 -2.68
N 2.99 -2.12 0.33
H 0.09 -0.39 -2.95

Harmonic vibrations (cm^-1): 25, 34, 41, 68, 80, 171, 192, 246, 334, 335, 388, 418, 443, 446, 487, 528, 551, 577, 612, 648, 673, 712, 718, 767, 796, 844, 856, 877, 899, 918, 964, 1062, 1083, 1101, 1135, 1155, 1178, 1212, 1237, 1279, 1330, 1354, 1378, 1399, 1424, 1448, 1480, 1579, 1628, 1755, 1773, 2989, 3049, 3143, 3207, 3228, 3255, 3568, 3710, 3713
Zero-point energy: 103.6 kcal/mol
Entropy at 298.15 K (vibrations below 60 cm^-1 counted as 60): 474.6 J/(mol K)
Rotational constants (GHz): 1.219, 0.423, 0.365

NC(=O)CC(=O)CO, C4H7NO3:

15
C4H7NO3
C 0.08 0.67 -0.16
C 0.15 -1.78 0.65
C 0.52 -0.75 -0.41
O -0.21 -2.90 0.33
O -0.82 2.73 -1.00
N 0.31 -1.38 1.93
H 0.14 -1.12 -1.36
C -0.54 1.41 -1.32
H 0.01 -2.01 2.65
H 0.44 -0.40 2.14
H 0.15 1.35 -2.17
H -0.60 2.84 -0.07
H -1.44 0.86 -1.61
O 0.21 1.23 0.91
H 1.61 -0.73 -0.48

Harmonic vibrations (cm^-1): 34, 58, 136, 201, 291, 369, 386, 388, 435, 480, 538, 576, 677, 746, 835, 870, 939, 1025, 1090, 1138, 1164, 1199, 1269, 1305, 1354, 1378, 1452, 1461, 1488, 1627, 1761, 1775, 3003, 3037, 3050, 3135, 3566, 3713, 3737
Zero-point energy: 73.9 kcal/mol
Entropy at 298.15 K (vibrations below 60 cm^-1 counted as 60): 382.2 J/(mol K)
Rotational constants (GHz): 4.955, 1.088, 0.943